**Calculated reaction thermochemistry (gas phase, 298.15 K, machine-learned potential, ±0.02 eV)**

reaction: type; reaction enthalpy (eV); Gibbs energy of reaction (eV)
NC(=O)C1CCCC1=O + C#N (hydrogen cyanide) -> N#CC1(O)CCCC1C(N)=O: addition of hydrogen cyanide to the carbonyl group; -0.447; 0.032
NC(=O)C1CCCC1=O + CN (methylamine) -> CN=C1CCCC1C(N)=O + O (water): imine formation with methylamine; -0.079; -0.041
NC(=O)C1CCCC1=O + C (methane) -> CC1CCCC1=O + NC=O (formamide): exchange of groups with methane; 0.441; 0.318
NC(=O)C1CCCC1=O + O (water) -> N (ammonia) + O=C(O)C1CCCC1=O: hydrolysis of the C(=O)-N bond; 0.167; 0.178
NC(=O)C1CCCC1=O + CO (methanol) -> COC1(O)CCCC1C(N)=O: addition of methanol to the carbonyl group; -0.360; 0.194
NC(=O)C1CCCC1=O + NO (hydroxylamine) -> NC(=O)C1CCCC1=NO + O (water): oxime formation; -0.431; -0.351
NC(=O)C1CCCC1=O + ClCl (chlorine) -> NC(=O)C1CCC(Cl)C1=O + Cl (hydrogen chloride): chlorination of a saturated carbon; -1.174; -1.146
NC(=O)C1CCCC1=O + [H][H] (hydrogen) -> NC(=O)C1CCCC1O: hydrogenation of the C=O bond; -0.532; -0.167
NC1CCCC1=O + ClCl (chlorine) -> NC1CC(Cl)CC1=O + Cl (hydrogen chloride): chlorination of a saturated carbon; -1.280; -1.261
NC1CCCC1=O + [H][H] (hydrogen) -> NC1CCCC1O: hydrogenation of the C=O bond; -0.627; -0.247
NC1CCCC1=O + C#N (hydrogen cyanide) -> N#CC1(O)CCCC1N: addition of hydrogen cyanide to the carbonyl group; -0.590; -0.104
NC1CCCC1=O + ClCl (chlorine) -> NC1CCC(Cl)C1=O + Cl (hydrogen chloride): chlorination of a saturated carbon; -1.163; -1.142
NC1CCCC1=O + CO (methanol) -> COC1(O)CCCC1N: addition of methanol to the carbonyl group; -0.473; 0.088
NC1CCCC1=O + O (water) -> NC1CCCC1(O)O: hydration of the carbonyl group; -0.304; 0.194
NC1CCCC1=O + CN (methylamine) -> CN=C1CCCC1N + O (water): imine formation with methylamine; -0.049; -0.020
NC1CCCC1=O + NO (hydroxylamine) -> NC1CCCC1=NO + O (water): oxime formation; -0.448; -0.389